**Enthalpies of isomers, computed (isolated molecules, 298.15 K, ±0.01 eV)**

C9H11N

{"isomer": "C=C/C=C\\[C@@H]1C[C@@H]1CC#N", "relative_enthalpy_ev": 0.071}
{"isomer": "C=C/C=C\\[C@@H]1C[C@H]1CC#N", "relative_enthalpy_ev": 0.022}
{"isomer": "C=C/C=C/[C@@H]1C[C@H]1CC#N", "relative_enthalpy_ev": 0.003}
{"isomer": "C=C/C=C/[C@@H]1C[C@@H]1CC#N", "relative_enthalpy_ev": 0.000}

C13H13ClO

{"isomer": "Clc1ccc([C@@H]2C[C@@H]2/C=C\\[C@H]2CO2)cc1", "relative_enthalpy_ev": 0.046}
{"isomer": "Clc1ccc([C@@H]2C[C@@H]2/C=C\\[C@@H]2CO2)cc1", "relative_enthalpy_ev": 0.042}
{"isomer": "Clc1ccc([C@@H]2C[C@@H]2/C=C/[C@H]2CO2)cc1", "relative_enthalpy_ev": 0.004}
{"isomer": "Clc1ccc([C@@H]2C[C@H]2/C=C/[C@@H]2CO2)cc1", "relative_enthalpy_ev": 0.000}

C10H14O2

{"isomer": "C=CC/C=C/[C@@H](OC=C)C(C)=O", "relative_enthalpy_ev": 0.002}
{"isomer": "C=CC/C=C\\[C@@H](OC=C)C(C)=O", "relative_enthalpy_ev": 0.000}

C13H11N

{"isomer": "C(=C/c1ccccn1)/c1ccccc1", "relative_enthalpy_ev": 0.181}
{"isomer": "C(=C\\c1ccccn1)/c1ccccc1", "relative_enthalpy_ev": 0.000}